Reaction energies, computed (gas phase, 298.15 K, ±0.7 kcal/mol)

reaction	type	heat of reaction (kcal/mol)	ΔG (kcal/mol)
CC(=O)N1CCC(N)CC1=O + C → CC + NC1CCN(C=O)C(=O)C1	exchange of groups with methane	6.0	4.9